# Calculated enthalpies of isomers (isolated molecules, 298.15 K)

## C6H9F3N2O2 (±0.01 eV)

isomer: ΔH relative to the lowest isomer listed (eV)
C=C(NO)[C@H]1NC[C@H](C(F)(F)F)O1: 0.000
C=C(NO)[C@H]1NC[C@@H](C(F)(F)F)O1: 0.024

## C5H7BN2O4 (±0.01 eV)

N#CCCC(=O)O/N=C/B(O)O: 0.000
N#CCCC(=O)O/N=C\B(O)O: 0.063

## C13H15N3O5S2 (±0.014 eV)

NS(=O)(=O)[C@H]1CN[C@H](OC(=O)c2cncc3cscc23)COC1: 0.000
NS(=O)(=O)[C@H]1CN[C@@H](OC(=O)c2cncc3cscc23)COC1: 0.038

## C6H5ClFNO (±0.02 eV)

COc1cncc(Cl)c1F: 0.000
ONc1cc(Cl)ccc1F: 0.694
ONc1ccc(Cl)cc1F: 0.708

## C11H12O (±0.01 eV)

C#CCC(=O)/C(=C/C=C)C(=C)C: 0.000
C#CCC(=O)/C(=C\C=C)C(=C)C: 0.001

## C14H22N4S2 (±0.04 eV)

C(=N\CNc1nncs1)/[C@]12CCCCC[C@@H]1CCSC2: 0.000
CN(C)[C@H]1CC[C@H]2CC[C@@H](CSc3cnncn3)S[C@H]21: 0.329
Sc1nnnn1CCC[C@H]1S[C@H]2CC[C@H]2[C@@H]2CCC[C@H]21: 0.754